**Reaction energies, calculated (gas phase, 298.15 K, ±0.8 kcal/mol)**

{"reaction": "O=Cc1cc2cccc(C=O)c2[nH]1 + chlorine (ClCl) -> O=Cc1cc2cc(Cl)cc(C=O)c2[nH]1 + hydrogen chloride (Cl)", "heat_of_reaction_kcal_per_mol": -28.1, "delta_g_kcal_per_mol": -27.7}
{"reaction": "O=Cc1cc2cccc(C=O)c2[nH]1 + nitric acid (O[N+](=O)[O-]) -> O=Cc1[nH]c2c(C=O)cccc2c1[N+](=O)[O-] + water (O)", "heat_of_reaction_kcal_per_mol": -27.0, "delta_g_kcal_per_mol": -25.6}